# Deprotonation enthalpies of CS(=O)C1(C)OCCO1 (calculated, gas phase, 298.15 K, ±0.02 eV)

ion formed: atom, deprotonation enthalpy (eV)
[CH2-]S(=O)C1(C)OCCO1: C, 16.149